**Geometry, computed (gas phase, Å, at the energy minimum)**

41
C15H22N2O2
C 1.0761 -2.4488 -1.9801
H 2.1973 0.6215 -4.1796
H 2.9946 0.1369 3.1908
H -0.1141 1.9553 3.0697
H -3.6439 0.8026 3.0283
H 1.1189 1.9712 -3.7516
C -1.1531 0.5551 -2.8922
H -0.9838 -2.0175 -2.3869
H 1.4617 -0.5934 0.0740
C 0.4270 -0.6425 0.3761
C 0.0611 -0.2203 1.6547
H 1.9761 -1.9522 -1.6234
C -0.5206 -1.0999 -0.5410
H -3.2677 -0.8046 1.4180
C -1.6927 0.0777 3.4114
H 0.3091 -0.6402 -3.8583
C -0.1256 -1.5111 -1.9411
H 2.8182 0.4157 1.4536
C 1.8276 1.2392 -3.3575
O -2.1189 0.1830 -3.5313
H 1.2678 2.2740 2.0031
C 0.1198 -0.2878 -2.8387
H 2.6617 1.7591 -2.8951
C -1.8596 -1.1284 -0.1606
H -2.6081 -1.4791 -0.8591
C 2.3939 -0.1144 2.3180
O 1.2338 0.4331 -2.3555
C -2.8823 0.5762 3.7625
C -1.2948 -0.2701 2.0408
H 1.2601 -2.7858 -3.0006
N -1.1124 1.7038 -2.1741
H -3.1166 0.7750 4.7978
H 2.4671 -1.1852 2.1421
N 1.0177 0.2503 2.5902
H -0.3721 1.8124 -1.5031
H -0.9389 -0.0921 4.1714
H -1.9868 2.1711 -2.0137
C 0.9148 1.6800 2.8581
H 0.8944 -3.3226 -1.3567
C -2.2327 -0.7244 1.1143
H 1.5262 1.9270 3.7253

Structure: C=Cc1ccc([C@H](C)[C@H](OC)C(N)=O)cc1N(C)C

56
C17H32ClN2O2PS
H 1.6044 3.8647 1.9453
H 1.0698 3.7772 0.2684
C 0.9496 -2.1376 0.4887
H -3.5032 -1.1505 1.2018
Cl -1.6702 3.9720 -0.9185
H -1.2343 0.1126 1.3697
H -2.5788 0.7132 -2.5047
C -2.0977 0.1021 -1.7413
C 1.2590 -2.0939 -2.0457
H 3.1157 -0.2896 0.0282
C 1.7807 -2.6341 -0.7185
H 0.3117 -2.5765 -2.2957
H -1.7850 -0.8137 -2.2490
H -3.4414 -1.3081 3.2890
H 0.5320 -0.2825 -2.9226
H -2.2590 -1.4784 4.6104
H 2.3642 1.0781 -2.5753
H 1.5658 -1.5587 1.1724
H 3.1753 1.0401 2.1692
C -3.1334 -0.1826 -0.6542
S -1.2129 -1.8156 2.5945
H 3.2343 -0.4412 -2.3804
P 0.9135 1.6272 1.3821
H 1.9468 -2.3515 -2.8535
C -2.7299 -1.1792 0.4339
H -3.3838 0.7723 -0.1836
H -4.0511 -0.5514 -1.1158
H -2.1735 2.6589 -2.8093
H 2.1292 1.6580 3.4559
C -1.3450 -0.9256 1.0449
H -2.2748 0.0164 3.6410
H 0.5859 -2.9934 1.0528
C -0.8873 0.8563 -1.1871
C 2.4212 0.1655 -1.9812
H 2.8233 -2.3377 -0.5968
O 0.0512 -1.5049 3.2047
C 2.1628 1.0152 2.5750
H 0.5241 2.1639 -1.8158
C -2.4410 -1.0578 3.6239
H 1.7786 -3.7236 -0.7474
C 1.6554 3.2686 1.0331
H -0.7172 3.6562 -3.0619
H 1.9078 0.0040 2.8865
C -0.2398 -1.2930 0.0164
C 2.6242 0.5232 -0.5169
H 3.2349 1.4175 -0.3895
H 2.6992 3.2088 0.7223
C -1.2126 2.9518 -2.4052
N -0.3853 1.8519 -2.1365
O -1.5840 -3.1893 2.3900
H -2.7299 -2.1967 0.0385
H -0.7650 -1.9151 -0.7098
C 0.2812 -0.0611 -0.7750
N 1.2679 0.7615 -0.0413
C 1.0764 -0.5767 -2.0262
H -1.2101 1.3832 -0.2800

Structure: CP(C)N1CC[C@H]2CCC[C@H]3[C@H](S(C)(=O)=O)CCC[C@H](NCCl)[C@]231

56
C17H32ClN2O2PS
H 1.0333 -0.5981 4.8878
C 1.0985 -0.7497 0.4546
H 1.5778 -2.1156 -3.2383
C 1.3898 2.6287 0.3168
H -4.1934 -0.1739 0.3321
C 0.1956 -1.3847 -1.7881
H 1.2887 2.1628 2.4001
C 0.7236 -0.2342 3.9103
H 3.1833 -0.3291 -1.5277
H 0.5349 -1.3810 1.1452
H 1.5258 -0.3722 -3.1577
C 1.0171 1.6903 1.4559
C -1.1188 -1.2937 -2.5409
C 1.7548 0.3603 1.3127
H 2.2335 1.2901 -1.1488
O 2.6333 -1.6180 2.8553
P -1.9640 -0.5894 1.3248
H 0.3365 0.7768 3.9831
C 0.1022 1.0994 -1.2802
C -2.6193 -2.2816 1.6155
H -2.2682 3.4909 -1.3641
C 1.3612 1.9299 -1.0354
H 1.8677 -2.6927 -0.1302
H -0.0107 -0.8953 3.4618
H -0.5419 3.6827 -1.7855
H -3.4135 1.3251 0.8957
H 2.3929 3.0250 0.4889
O 3.0979 0.7290 3.5113
C -2.1284 -1.1807 -1.3940
H -1.7929 -2.9916 1.6446
H 3.4328 -2.0151 -1.8547
H 2.7596 0.5675 0.9263
H 3.0626 -1.6469 0.5506
C 2.6774 -1.2946 -1.5419
C -3.5742 0.2693 1.1131
N -1.3565 -0.6643 -0.2483
H -2.9585 -0.5180 -1.6547
H -2.5513 -2.1576 -1.1502
H -1.8660 1.2826 -0.7592
C 2.2164 -1.6596 -0.1316
S 2.2063 -0.2483 2.9502
C 1.5030 -1.2759 -2.5461
H -3.3400 -2.6024 0.8627
H 0.7046 3.4767 0.3202
C 0.0382 -0.3551 -0.6451
H 0.0562 0.9395 -2.3612
H -3.1119 -2.2954 2.5886
H -0.0576 1.5120 1.4674
Cl -1.7489 2.5683 -3.4833
N -1.0703 1.8877 -0.8983
H -1.3021 -2.1727 -3.1570
H -4.1163 0.2047 2.0574
C -1.3707 2.9889 -1.7046
H 1.4475 2.6734 -1.8315
H -1.1617 -0.4168 -3.1866
H 0.1843 -2.3572 -1.2880

Structure: CP(C)N1CC[C@H]2CCC[C@H]3[C@H](S(C)(=O)=O)CCC[C@H](NCCl)[C@@]231

16
C5H7ClO3
O 1.1618 0.9694 0.9517
H -0.5735 2.5661 1.9430
C -0.1611 -1.5296 0.0723
C -0.8136 -0.1814 0.2533
H -1.9352 2.0684 0.9083
Cl -0.4026 3.4547 -0.2165
C -0.1599 0.9075 0.6824
H 1.2194 -2.0223 -2.7718
O 0.5097 -2.1491 -2.1278
H -0.9051 -2.2876 -0.1501
C 0.8666 -1.4857 -1.0243
H -1.8666 -0.0914 0.0362
C -0.8597 2.1888 0.9653
H 0.3686 -1.8136 0.9838
O 1.9182 -0.8906 -0.9371
H 1.6328 0.2964 0.4313

Structure: O=C(O)C/C=C(\O)CCl

27
C12H11NO2S
C -1.7684 2.3044 3.5568
C 4.0864 -3.4650 -1.7321
C -0.2157 -0.4582 -0.6520
H -3.8767 2.0093 0.1593
C -2.0469 1.8772 1.2549
C -3.4154 2.4757 1.0280
H 4.1879 -2.5512 -3.6720
S -2.0352 0.0493 1.4166
H 4.9486 -4.0999 -1.8881
C 0.7593 -1.1119 -0.9430
N 3.4835 -3.5768 -0.5450
C 2.4204 -2.8073 -0.3248
C 3.6603 -2.5973 -2.7307
H 1.9402 -2.9047 0.6402
H -2.1749 0.1775 -1.0123
C 1.9071 -1.8999 -1.2602
H -1.4135 2.5079 -0.7784
C -1.3762 0.3256 -0.2869
H -1.1726 2.8865 4.2638
H -0.1129 1.9814 0.3201
H 2.1840 -1.1119 -3.2414
H -4.0557 2.3129 1.8908
C 2.5514 -1.8004 -2.4940
H -3.3148 3.5462 0.8426
C -1.1450 1.8195 0.0220
O -2.6366 1.5340 3.8581
O -1.3686 2.5769 2.3076

Structure: C[C@]1(OC=O)C[C@@H](C#Cc2cccnc2)S1

36
C9H20FN3O2S
H 1.9360 1.9083 1.3169
N 0.4530 -1.8037 1.0849
C -0.1606 1.4932 0.7913
H -1.4485 3.1901 0.9752
H 1.0254 -3.1131 -0.4892
H 0.7498 3.0690 1.9161
H 1.6205 -0.1491 1.3480
H -1.2109 -3.6007 -1.2772
H -1.1435 2.7513 -0.7073
H 1.2307 3.0775 0.2176
H 0.2187 0.4682 2.7065
H -1.0008 1.7274 2.7429
C 1.1366 -0.6816 0.5364
C 1.0165 2.4366 1.0685
C -1.0747 -2.7289 -0.6366
C -1.3285 2.3540 0.2858
H 0.5686 -0.8665 -2.7404
H -1.7534 -0.4475 0.1403
H -1.9342 -2.6638 0.0438
H 0.9802 -2.1395 1.8775
H -1.7445 -1.5730 -2.1509
C -1.1041 -0.2998 -0.7271
O 2.3562 1.5240 -1.3174
C 0.2151 0.3183 -0.2191
H -2.2700 1.8058 0.2804
C -0.6041 0.9072 2.1445
H -1.3811 0.1523 2.0475
F 2.2106 -1.1200 -0.2668
N -0.9833 -1.5462 -1.4860
H -1.5699 0.4405 -1.3713
H 0.0495 -3.8082 0.8043
N 1.3754 -0.2448 -2.7074
C 0.1825 -2.9261 0.1793
H 2.1822 -0.7529 -2.3708
O 0.1207 1.8394 -2.3431
S 1.0839 1.0022 -1.6972

Structure: CC(C)(C)[C@]1(S(N)(=O)=O)CNCCN[C@H]1F